Conformers, computed (gas phase, atoms numbered as in the SMILES, hydrogens last, machine-learned potential, ±0.4 kJ/mol):

C=C[C@@H](OC(=O)CCC(C)=O)C(=O)O:

| conformer | shape | ΔE (kJ/mol) |
| --- | --- | --- |
| 1 | C1-C2-C3-O4 129°; C2-C3-O4-C5 -175°; C3-O4-C5-O6 2°; O4-C5-C7-C8 -166°; C5-C7-C8-C9 65° | 0.0 |
| 2 | C1-C2-C3-O4 1°; C2-C3-O4-C5 -172°; C3-O4-C5-O6 1°; O4-C5-C7-C8 -170°; C5-C7-C8-C9 66° | 2.5 |
| 3 | C1-C2-C3-O4 130°; C2-C3-O4-C5 -164°; C3-O4-C5-O6 -2°; O4-C5-C7-C8 136°; C5-C7-C8-C9 -64°; hydrogen bond O14-H···O11 2.00 Å | 3.7 |
| 4 | C1-C2-C3-O4 128°; C2-C3-O4-C5 -175°; C3-O4-C5-O6 2°; O4-C5-C7-C8 -175°; C5-C7-C8-C9 -69° | 4.9 |
| 5 | C1-C2-C3-O4 129°; C2-C3-O4-C5 -175°; C3-O4-C5-O6 6°; O4-C5-C7-C8 91°; C5-C7-C8-C9 -179° | 5.9 |

C=C[C@@H](OC(=O)CCC(C)=O)C1CC1:

| conformer | shape | ΔE (kJ/mol) |
| --- | --- | --- |
| 1 | C1-C2-C3-O4 116°; C2-C3-O4-C5 -92°; C3-O4-C5-O6 0°; O4-C5-C7-C8 156°; C5-C7-C8-C9 -64° | 0.0 |
| 2 | C1-C2-C3-O4 113°; C2-C3-O4-C5 -92°; C3-O4-C5-O6 5°; O4-C5-C7-C8 21°; C5-C7-C8-C9 57° | 1.5 |
| 3 | C1-C2-C3-O4 113°; C2-C3-O4-C5 -92°; C3-O4-C5-O6 5°; O4-C5-C7-C8 17°; C5-C7-C8-C9 58° | 1.6 |
| 4 | C1-C2-C3-O4 -128°; C2-C3-O4-C5 -82°; C3-O4-C5-O6 0°; O4-C5-C7-C8 173°; C5-C7-C8-C9 178° | 4.4 |
| 5 | C1-C2-C3-O4 -10°; C2-C3-O4-C5 -158°; C3-O4-C5-O6 2°; O4-C5-C7-C8 -173°; C5-C7-C8-C9 -179° | 6.7 |